Reaction enthalpies from bond strengths (computed, isolated molecules, 298.15 K, bond dissociation enthalpies in kcal/mol, from a machine-learned potential, ±0.5 kcal/mol)

CSCNC(=O)COC(C)=O + hydrogen chloride (Cl) -> CC(=O)OCC(=O)Cl + CSCN; broken C-N in CSCNC(=O)COC(C)=O 98.8, Cl-H in hydrogen chloride (Cl) 103.0; formed C-Cl in CC(=O)OCC(=O)Cl 84.2, N-H in CSCN 100.6; ΔH 201.8 - 184.8 = 17.0 kcal/mol

O=CC1NCCCCN1 + hydrogen ([H][H]) -> formaldehyde (C=O) + C1CCNCNC1; broken C-C in O=CC1NCCCCN1 75.2, H-H in hydrogen ([H][H]) 104.1; formed C-H in formaldehyde (C=O) 88.1, C-H in C1CCNCNC1 89.5; ΔH 179.3 - 177.6 = 1.7 kcal/mol